Computed positions (Å), relaxed molecules. Atoms in no particular order

atom x y z
H1 -3.213 -0.220 1.689
O2 -0.235 2.099 -0.935
H3 -3.096 -0.316 -0.089
O4 -0.636 -0.935 -0.084
H5 2.235 -0.729 1.662
O6 0.831 1.434 -2.787
H7 0.218 0.569 1.019
C8 1.245 0.197 -0.819
O9 -1.542 -1.091 1.035
C10 -2.550 -0.117 0.832
H11 0.351 2.202 -3.124
C12 0.516 1.335 -1.481
H13 2.241 0.557 -0.556
C14 1.369 -1.245 1.248
C15 0.531 -0.291 0.423
H16 -2.127 0.887 0.802
H17 1.375 -0.617 -1.532
H18 0.776 -1.641 2.068
H19 1.714 -2.075 0.632

Bonds of each atom but hydrogen, with their lengths:
O2: C12 1.202
O4: O9 1.448, C15 1.426
O6: H11 0.966, C12 1.347
C8: C12 1.505, H13 1.091, C15 1.513, H17 1.090
O9: O4 1.448, C10 1.416
C10: H1 1.088, H3 1.089, O9 1.416, H16 1.090
C12: O2 1.202, O6 1.347, C8 1.505
C14: H5 1.090, C15 1.514, H18 1.087, H19 1.090
C15: O4 1.426, H7 1.092, C8 1.513, C14 1.514

Double bond: O2=C12

SMILES: COO[C@@H](C)CC(=O)O

Atoms in the order of the SMILES: C10, O9, O4, C15, C14, C8, C12, O2, O6


atom x y z
H1 1.063 1.693 -0.832
H2 -1.671 1.438 2.029
C3 1.087 -2.944 0.321
H4 0.614 -2.747 2.405
C5 -1.719 1.196 -0.188
H6 1.560 -2.813 -1.770
C7 0.903 -0.148 0.239
C8 1.218 -0.878 -0.907
H9 1.491 1.820 0.867
H10 0.462 -0.283 2.331
O11 -0.808 1.858 1.911
C12 0.693 -0.840 1.435
Br13 -1.181 2.600 -2.655
H14 1.408 -0.354 -1.837
H15 -2.675 0.710 -2.025
C16 0.780 -2.226 1.472
H17 -0.616 2.960 0.193
O18 -2.643 0.740 0.449
H19 1.158 -4.022 0.355
C20 -1.688 0.999 -1.684
C21 1.311 -2.266 -0.871
H22 -0.955 0.237 -1.937
C23 -0.589 1.917 0.526
C24 0.794 1.353 0.170

Bonds of each atom but hydrogen, with their lengths:
C3: C16 1.391, H19 1.081, C21 1.390
C5: O18 1.211, C20 1.509, C23 1.519
C7: C8 1.395, C12 1.398, C24 1.507
C8: C7 1.395, H14 1.084, C21 1.392
O11: H2 0.967, C23 1.403
C12: C7 1.398, H10 1.080, C16 1.389
Br13: C20 1.940
C16: C3 1.391, H4 1.081, C12 1.389
O18: C5 1.211
C20: C5 1.509, Br13 1.940, H15 1.083, H22 1.087
C21: C3 1.390, H6 1.081, C8 1.392
C23: C5 1.519, O11 1.403, H17 1.095, C24 1.535
C24: H1 1.092, C7 1.507, H9 1.091, C23 1.535

Double bond: C5=O18
Aromatic bonds: C3:C16, C3:C21, C7:C8, C7:C12, C8:C21, C12:C16

SMILES: O=C(CBr)[C@@H](O)Cc1ccccc1

Atoms in the order of the SMILES: O18, C5, C20, Br13, C23, O11, C24, C7, C8, C21, C3, C16, C12